**Bonds broken and formed, calculated (gas phase, 298.15 K, bond dissociation enthalpies in kJ/mol, ±2 kJ/mol)**

CC(=O)CC(=O)CC#N + BrBr -> N#CCBr + CC(=O)CC(=O)Br; broken C-C in CC(=O)CC(=O)CC#N 320.9, Br-Br in BrBr 192.5; formed C-Br in N#CCBr 242.7, C-Br in CC(=O)CC(=O)Br 284.7; ΔH 513.4 - 527.4 = -14.0 kJ/mol

N#CCCCCO + O -> OCCO + CCC#N; broken C-C in N#CCCCCO 382.4, O-H in O 496.4; formed C-O in OCCO 400.5, C-H in CCC#N 430.4; ΔH 878.8 - 830.9 = 47.9 kJ/mol